## Computed electron affinities of radicals (gas phase, 298.15 K, ±0.016 eV)

| radical | anion | electron affinity (eV) |
| --- | --- | --- |
| [NH]CCO | [NH-]CCO | 1.256 |
| NCC[O] | NCC[O-] | 2.010 |
| NCC[S] | NCC[S-] | 2.190 |